**Geometry and vibrations, calculated (gas phase, Å, at the energy minimum)**

**C[S@](=O)CSCF, C3H7FOS2**

Vibrational wavenumbers, cm⁻¹: 64, 68, 130, 188, 220, 238, 301, 340, 402, 452, 627, 696, 739, 772, 808, 953, 962, 986, 1027, 1105, 1157, 1223, 1268, 1330, 1354, 1422, 1456, 1473, 1496, 3043, 3066, 3087, 3134, 3150, 3162, 3173
Zero-point energy: 64.4 kcal/mol
Entropy at 298.15 K (vibrations below 60 cm^-1 counted as 60): 392.0 J/(mol K)
Rotational constants (GHz): 3.237, 1.100, 0.968

14
C[S@](=O)CSCF
H -1.33 -1.38 0.04
O 1.55 -0.92 -0.59
C -0.96 0.37 -2.02
H 1.22 1.29 1.11
H 2.51 0.29 1.83
S 0.91 -1.03 0.74
H -1.26 -0.46 1.55
C 1.44 0.39 1.68
H -0.91 1.25 -2.66
F -2.05 -0.38 -2.40
H 0.93 0.40 2.65
C -0.84 -0.55 0.55
H -0.07 -0.24 -2.11
S -1.13 0.97 -0.35

**O=C(/C=C/[C@H](O)S)C(F)(F)F, C5H5F3O2S**

Vibrational wavenumbers, cm⁻¹: 27, 34, 85, 100, 134, 224, 246, 256, 282, 308, 332, 395, 411, 438, 522, 578, 606, 674, 743, 749, 870, 876, 930, 984, 1016, 1082, 1152, 1186, 1216, 1249, 1285, 1316, 1325, 1385, 1414, 1687, 1782, 2698, 3021, 3190, 3220, 3836
Zero-point energy: 62.7 kcal/mol
Entropy at 298.15 K (vibrations below 60 cm^-1 counted as 60): 450.2 J/(mol K)
Rotational constants (GHz): 2.102, 0.389, 0.365

16
O=C(/C=C/[C@H](O)S)C(F)(F)F
F 1.50 -2.40 -1.67
O 0.39 -2.12 1.41
H -0.11 2.71 1.37
O -1.07 1.86 -1.22
C -1.59 1.47 0.02
F 2.42 -3.21 0.11
H 0.53 0.10 -1.05
H -1.31 -0.23 1.38
H -2.67 1.30 -0.03
C 1.91 -2.12 -0.42
F 2.88 -1.20 -0.52
S -1.44 2.76 1.30
C 0.73 -1.55 0.40
C -0.92 0.22 0.48
H -1.38 2.75 -1.41
C 0.13 -0.33 -0.15

**NC(=O)/C(CF)=N\O, C3H5FN2O2**

Vibrational wavenumbers, cm⁻¹: 84, 118, 206, 281, 338, 392, 399, 460, 496, 531, 615, 715, 772, 790, 872, 1005, 1014, 1106, 1139, 1263, 1270, 1409, 1418, 1508, 1542, 1628, 1636, 1732, 3073, 3157, 3300, 3581, 3715
Zero-point energy: 59.4 kcal/mol
Entropy at 298.15 K (vibrations below 60 cm^-1 counted as 60): 360.4 J/(mol K)
Rotational constants (GHz): 2.850, 1.835, 1.168

13
NC(=O)/C(CF)=N\O
N 0.17 0.89 -1.55
F 2.02 -0.90 -0.41
N -0.77 -0.89 1.45
C -0.68 0.46 -0.60
C 1.40 -0.36 0.72
O -1.89 0.68 -0.66
H 1.09 0.50 -1.62
H -0.23 1.33 -2.36
H 1.83 0.63 0.86
O -2.11 -0.82 1.41
H 1.62 -0.99 1.58
C -0.08 -0.29 0.53
H -2.35 -0.24 0.65